Conformers, calculated (gas phase, atoms numbered as in the SMILES, hydrogens last, from a machine-learned potential, ±0.1 kcal/mol)

C[Si](C)(C)[C@H](CN)CCc1ccccc1

conformer	shape	energy above the lowest (kcal/mol)
1	C1-Si2-C5-C6 -37°; Si2-C5-C6-N7 -59°; C5-C6-N7-H28 176°; Si2-C5-C8-C9 -170°; C5-C8-C9-C10 58°	0.00
2	C1-Si2-C5-C6 -154°; Si2-C5-C6-N7 -60°; C5-C6-N7-H28 178°; Si2-C5-C8-C9 -173°; C5-C8-C9-C10 177°	0.37
3	C1-Si2-C5-C6 42°; Si2-C5-C6-N7 52°; C5-C6-N7-H28 63°; Si2-C5-C8-C9 -172°; C5-C8-C9-C10 59°	0.38
4	C1-Si2-C5-C6 -31°; Si2-C5-C6-N7 -60°; C5-C6-N7-H28 -68°; Si2-C5-C8-C9 -72°; C5-C8-C9-C10 -65°	0.42
5	C1-Si2-C5-C6 40°; Si2-C5-C6-N7 176°; C5-C6-N7-H28 -179°; Si2-C5-C8-C9 68°; C5-C8-C9-C10 -179°	1.03

C[Si](C)(C)[C@H](CN)Cc1ccc(Cl)cc1

conformer	shape	energy above the lowest (kcal/mol)
1	C1-Si2-C5-C6 86°; Si2-C5-C6-N7 -60°; C5-C6-N7-H28 175°; Si2-C5-C8-C9 -64°; C5-C8-C9-C10 -63°	0.00
2	C1-Si2-C5-C6 -37°; Si2-C5-C6-N7 -59°; C5-C6-N7-H28 173°; Si2-C5-C8-C9 -176°; C5-C8-C9-C10 -112°	0.02
3	C1-Si2-C5-C6 -67°; Si2-C5-C6-N7 174°; C5-C6-N7-H28 -178°; Si2-C5-C8-C9 67°; C5-C8-C9-C10 -102°	0.32
4	C1-Si2-C5-C6 -160°; Si2-C5-C6-N7 174°; C5-C6-N7-H28 76°; Si2-C5-C8-C9 -59°; C5-C8-C9-C10 116°	0.87
5	C1-Si2-C5-C6 76°; Si2-C5-C6-N7 173°; C5-C6-N7-H28 -55°; Si2-C5-C8-C9 -59°; C5-C8-C9-C10 -63°	1.03

C[Si](C)(C)[C@H](CN)Cc1ccc(F)cc1

conformer	shape	energy above the lowest (kcal/mol)
1	C1-Si2-C5-C6 -153°; Si2-C5-C6-N7 -60°; C5-C6-N7-H28 175°; Si2-C5-C8-C9 -64°; C5-C8-C9-C10 -63°	0.00
2	C1-Si2-C5-C6 86°; Si2-C5-C6-N7 -59°; C5-C6-N7-H28 174°; Si2-C5-C8-C9 -174°; C5-C8-C9-C10 70°	0.00
3	C1-Si2-C5-C6 52°; Si2-C5-C6-N7 174°; C5-C6-N7-H28 -177°; Si2-C5-C8-C9 66°; C5-C8-C9-C10 -102°	0.36
4	C1-Si2-C5-C6 -161°; Si2-C5-C6-N7 173°; C5-C6-N7-H28 62°; Si2-C5-C8-C9 -59°; C5-C8-C9-C10 -62°	1.03